Enthalpies of homolysis (computed, gas phase, 298.15 K, from a machine-learned potential, ±0.5 kcal/mol)

CCc1ccc(O)[nH]1

bond	radicals formed	enthalpy of homolysis (kcal/mol)
C-C	methyl radical, [CH3] + [CH2]c1ccc(O)[nH]1	73.3
C-C	ethyl radical, [CH2]C + Oc1cc[c][nH]1	110.0
C-O	CCc1cc[c][nH]1 + hydroxyl radical, [OH]	115.3
C-H	[CH2]Cc1ccc(O)[nH]1 + hydrogen atom, [H]	101.1
C-H	C[CH]c1ccc(O)[nH]1 + hydrogen atom, [H]	84.0
C-H	CCc1[c]cc(O)[nH]1 + hydrogen atom, [H]	119.1
C-H	CCc1c[c]c(O)[nH]1 + hydrogen atom, [H]	120.1
O-H	CCc1ccc([O])[nH]1 + hydrogen atom, [H]	65.7
N-H	CCC1=CC=C(O)[N]1 + hydrogen atom, [H]	77.4

CCc1ccc[nH]1

bond	radicals formed	enthalpy of homolysis (kcal/mol)
C-C	methyl radical, [CH3] + [CH2]c1ccc[nH]1	74.6
C-C	ethyl radical, [CH2]C + [c]1ccc[nH]1	109.5
C-H	[CH2]Cc1ccc[nH]1 + hydrogen atom, [H]	101.0
C-H	C[CH]c1ccc[nH]1 + hydrogen atom, [H]	85.0
C-H	CCc1[c]cc[nH]1 + hydrogen atom, [H]	119.2
C-H	CCc1c[c]c[nH]1 + hydrogen atom, [H]	119.1
C-H	CCc1cc[c][nH]1 + hydrogen atom, [H]	119.6
N-H	CCC1=CC=C[N]1 + hydrogen atom, [H]	91.6

CN(C)c1ccc[nH]1

bond	radicals formed	enthalpy of homolysis (kcal/mol)
C-N	methyl radical, [CH3] + C[N]c1ccc[nH]1	59.9
C-N	C[N]C + [c]1ccc[nH]1	100.8
C-H	[CH2]N(C)c1ccc[nH]1 + hydrogen atom, [H]	91.1
C-H	CN(C)c1[c]cc[nH]1 + hydrogen atom, [H]	119.4
C-H	CN(C)c1c[c]c[nH]1 + hydrogen atom, [H]	118.8
C-H	CN(C)c1cc[c][nH]1 + hydrogen atom, [H]	119.1
N-H	CN(C)C1=CC=C[N]1 + hydrogen atom, [H]	76.4

COc1ccc(C)[nH]1

bond	radicals formed	enthalpy of homolysis (kcal/mol)
C-O	methyl radical, [CH3] + Cc1ccc([O])[nH]1	44.4
C-O	methoxy radical, C[O] + Cc1cc[c][nH]1	106.9
C-C	COc1cc[c][nH]1 + methyl radical, [CH3]	111.2
C-H	[CH2]Oc1ccc(C)[nH]1 + hydrogen atom, [H]	98.2
C-H	COc1[c]cc(C)[nH]1 + hydrogen atom, [H]	120.1
C-H	COc1c[c]c(C)[nH]1 + hydrogen atom, [H]	119.1
C-H	[CH2]c1ccc(OC)[nH]1 + hydrogen atom, [H]	85.6
N-H	COC1=CC=C(C)[N]1 + hydrogen atom, [H]	78.2